## Computed conformers of O=C(O)[C@@H]1C[C@@H]2N[C@@H]2[C@H]1CO (gas phase, atoms numbered as in the SMILES, hydrogens last, machine-learned potential, ±0.4 kJ/mol)

conformer: shape | energy above the lowest (kJ/mol)
1: O1-C2-O3-H12 -178°; O1-C2-C4-C5 -122°; C8-C9-C10-O11 175°; C9-C10-O11-H22 56°; hydrogen bond O3-H···N7 1.74 Å | 0.0
2: O1-C2-O3-H12 178°; O1-C2-C4-C5 -117°; C8-C9-C10-O11 -178°; C9-C10-O11-H22 -177°; hydrogen bond O3-H···N7 1.74 Å | 2.6
3: O1-C2-O3-H12 2°; O1-C2-C4-C5 -29°; C8-C9-C10-O11 177°; C9-C10-O11-H22 59° | 5.1
4: O1-C2-O3-H12 -2°; O1-C2-C4-C5 150°; C8-C9-C10-O11 -62°; C9-C10-O11-H22 -63° | 5.4
5: O1-C2-O3-H12 -2°; O1-C2-C4-C5 150°; C8-C9-C10-O11 -62°; C9-C10-O11-H22 -178° | 7.2